Calculated geometry (isolated molecules, Å, at the energy minimum)

CC(C)(C)O[C@@H](O)c1ccccc1O, C11H16O3

30
C11H16O3
C -1.1703 -0.1704 -2.3315
C -0.0491 0.7998 -1.9851
C 1.2356 0.4429 -2.7177
C -0.4667 2.2219 -2.3090
O 0.1430 0.8230 -0.5505
C 0.6783 -0.3065 0.0433
O 2.1047 -0.2344 0.1048
C 0.0900 -0.4894 1.4224
C -1.0107 0.2460 1.8564
C -1.5801 0.0114 3.1015
C -1.0499 -0.9788 3.9223
C 0.0498 -1.7172 3.5099
C 0.6255 -1.4718 2.2674
O 1.6950 -2.2321 1.9099
H -2.0727 0.0866 -1.7786
H -0.9028 -1.2011 -2.1014
H -1.3876 -0.1184 -3.3980
H 1.0645 0.5074 -3.7922
H 1.5664 -0.5683 -2.4876
H 2.0334 1.1314 -2.4466
H -0.6696 2.3213 -3.3744
H -1.3666 2.4850 -1.7550
H 0.3253 2.9171 -2.0359
H 0.4978 -1.2008 -0.5578
H 2.3177 0.5364 0.6414
H -1.4158 1.0005 1.1992
H -2.4324 0.5910 3.4246
H -1.4901 -1.1751 4.8898
H 0.4813 -2.4859 4.1346
H 2.1561 -1.7718 1.1939

Rotational constants (GHz): 1.319, 0.424, 0.355

CC(=O)O[C@@H]1C[N@@]1CC(=O)O, C6H9NO4

20
C6H9NO4
C 1.9377 -1.2996 -2.6308
C 1.3398 -1.1643 -1.2670
O 1.9365 -1.1419 -0.2251
O -0.0150 -1.0509 -1.3377
C -0.6165 -0.8636 -0.0882
C -1.8849 -0.1251 -0.0410
N -0.6168 0.4796 0.4113
C -0.4179 0.6308 1.8450
C -0.5498 2.0898 2.2538
O -0.6956 2.4337 3.3918
O -0.4565 2.9606 1.2407
H 1.4121 -2.0629 -3.1984
H 2.9896 -1.5439 -2.5404
H 1.8237 -0.3549 -3.1595
H -0.4218 -1.6617 0.6151
H -2.6029 -0.4064 0.7185
H -2.2832 0.2894 -0.9543
H -1.1134 0.0453 2.4504
H 0.5983 0.3142 2.0849
H -0.3633 2.4319 0.4305

Rotational constants (GHz): 2.396, 0.540, 0.506

C1CNCC[C@@]23CCC[C@@H]2N(CCC[C@@H]2CCOC2)CO[C@@H]3C1, C19H34N2O2

57
C19H34N2O2
C 3.6696 -2.5787 -1.8788
C 3.0207 -3.8400 -2.4255
N 1.8242 -4.2136 -1.6807
C 0.5692 -3.6133 -2.1447
C -0.1638 -2.8345 -1.0576
C 0.3309 -1.4172 -0.7080
C -0.1547 -0.3961 -1.7497
C -1.6214 -0.0903 -1.3878
C -1.8496 -0.6782 0.0195
C -0.4516 -0.9859 0.5650
N 0.1341 0.2062 1.1814
C -0.4934 0.5119 2.4634
C -0.1044 1.8836 3.0121
C -0.2067 3.0067 1.9824
C -1.5755 3.1207 1.3347
C -1.7337 4.3015 0.3808
C -3.2453 4.4190 0.2837
O -3.7553 4.0163 1.5575
C -2.7174 3.3891 2.3075
C 1.5523 -0.0050 1.3815
O 2.2175 -0.1596 0.1692
C 1.8498 -1.3737 -0.4922
C 2.7180 -1.3912 -1.7606
H 4.1001 -2.7904 -0.8973
H 4.4966 -2.3107 -2.5402
H 2.7979 -3.6958 -3.4927
H 3.7328 -4.6634 -2.3581
H 1.7312 -5.2164 -1.6796
H 0.7571 -2.9802 -3.0157
H -0.1032 -4.4036 -2.4885
H -0.1441 -3.4514 -0.1554
H -1.2106 -2.7556 -1.3610
H -0.0587 -0.7776 -2.7667
H 0.4541 0.5042 -1.6729
H -1.8018 0.9837 -1.3957
H -2.3112 -0.5318 -2.1063
H -2.4317 -1.5974 -0.0294
H -2.4038 0.0027 0.6607
H -0.4654 -1.8124 1.2960
H -1.5721 0.4818 2.3269
H -0.2561 -0.2641 3.2109
H -0.7595 2.0942 3.8614
H 0.9084 1.8608 3.4175
H 0.0339 3.9564 2.4691
H 0.5372 2.8459 1.2000
H -1.7880 2.2033 0.7794
H -1.2584 4.1377 -0.5850
H -1.3067 5.2003 0.8312
H -3.6408 3.7516 -0.4874
H -3.5924 5.4305 0.0788
H -2.3861 4.0628 3.1069
H -3.1216 2.4854 2.7649
H 1.9842 0.8661 1.8681
H 1.7253 -0.8953 2.0208
H 2.1277 -2.2114 0.1597
H 2.1066 -1.3123 -2.6598
H 3.3054 -0.4749 -1.7139

Rotational constants (GHz): 0.591, 0.130, 0.122

C1CNCC[C@@]23CCC[C@@H]2N(CCC[C@H]2CCOC2)CO[C@@H]3C1, C19H34N2O2

57
C19H34N2O2
C 4.2768 -1.4048 1.5251
C 4.9786 -1.5593 0.1837
N 4.0824 -1.4369 -0.9620
C 3.9680 -0.1102 -1.5762
C 2.5699 0.4991 -1.4894
C 2.1805 1.1352 -0.1564
C 2.9252 2.4494 0.1103
C 2.0580 3.1948 1.1225
C 0.6257 2.9155 0.6454
C 0.7074 1.6223 -0.2144
N -0.1928 0.5316 0.1353
C -1.5824 0.8174 -0.1705
C -2.4808 -0.4019 -0.0292
C -3.9136 -0.0874 -0.4394
C -4.8610 -1.2625 -0.2774
C -6.2999 -0.9800 -0.7019
C -6.8493 -2.3814 -0.9083
O -5.7494 -3.1753 -1.3569
C -4.5324 -2.4576 -1.1659
C -0.0215 0.1288 1.5267
O 1.2741 0.4098 1.9768
C 2.2588 0.0882 0.9824
C 3.5899 -0.0577 1.7254
H 5.0272 -1.5382 2.3086
H 3.5452 -2.2079 1.6399
H 5.4361 -2.5491 0.1477
H 5.7977 -0.8278 0.1245
H 4.3574 -2.1013 -1.6660
H 4.7030 0.5719 -1.1338
H 4.2269 -0.1917 -2.6340
H 2.4894 1.2738 -2.2588
H 1.8415 -0.2783 -1.7341
H 2.9476 3.0122 -0.8289
H 3.9586 2.3305 0.4301
H 2.2077 2.7773 2.1171
H 2.2880 4.2589 1.1642
H -0.0632 2.7941 1.4808
H 0.2528 3.7423 0.0397
H 0.4805 1.8700 -1.2540
H -1.9779 1.6269 0.4685
H -1.6271 1.1736 -1.2025
H -2.4776 -0.7550 1.0053
H -2.0734 -1.2089 -0.6424
H -4.2811 0.7551 0.1533
H -3.9314 0.2362 -1.4855
H -4.8601 -1.5899 0.7672
H -6.8614 -0.4102 0.0365
H -6.3004 -0.4250 -1.6426
H -7.2302 -2.7944 0.0299
H -7.6397 -2.4324 -1.6557
H -3.7977 -3.1339 -0.7306
H -4.1551 -2.1124 -2.1358
H -0.2286 -0.9445 1.6089
H -0.7006 0.6718 2.2000
H 1.9880 -0.8792 0.5483
H 3.3584 0.0692 2.7830
H 4.2875 0.7388 1.4655

Rotational constants (GHz): 0.483, 0.102, 0.093

C1CNCC[C@@]23CCC[C@H]2N(CCC[C@@H]2CCOC2)CO[C@@H]3C1, C19H34N2O2

57
C19H34N2O2
C 0.6113 1.7090 -4.1913
C -0.7771 1.1636 -4.4987
N -1.4804 0.6485 -3.3269
C -1.6505 1.5813 -2.2093
C -0.8556 1.1966 -0.9571
C 0.6757 1.2498 -1.0864
C 1.1376 2.7164 -1.1177
C 1.0591 3.1665 0.3701
C 0.9754 1.8779 1.2284
C 1.3793 0.8232 0.2166
N 1.1241 -0.5766 0.4822
C 1.5234 -1.0228 1.8058
C 1.0356 -2.4383 2.0936
C -0.4630 -2.6239 1.8659
C -1.3506 -1.5972 2.5667
C -1.2119 -1.6013 4.0916
C -2.1063 -2.7702 4.5045
O -3.0584 -2.9471 3.4533
C -2.8202 -1.9725 2.4412
C 1.7989 -1.3633 -0.5739
O 2.2124 -0.5626 -1.6491
C 1.1251 0.2163 -2.1603
C 1.5796 0.7508 -3.5047
H 0.5162 2.6200 -3.6033
H 1.0499 2.0195 -5.1419
H -0.6910 0.3381 -5.2086
H -1.3400 1.9651 -4.9997
H -2.3805 0.3001 -3.6183
H -2.7051 1.6016 -1.9276
H -1.4036 2.6033 -2.5175
H -1.1816 1.8698 -0.1598
H -1.1425 0.1858 -0.6583
H 2.1621 2.7847 -1.4863
H 0.5201 3.3558 -1.7445
H 0.1900 3.8010 0.5365
H 1.9344 3.7552 0.6387
H -0.0326 1.7066 1.6075
H 1.6490 1.9152 2.0828
H 2.4557 0.9836 0.0406
H 1.0894 -0.3382 2.5349
H 2.6187 -0.9795 1.9321
H 1.5775 -3.1521 1.4686
H 1.3005 -2.6849 3.1240
H -0.7524 -3.6286 2.1852
H -0.6687 -2.5609 0.7955
H -1.1642 -0.6092 2.1443
H -0.1876 -1.7218 4.4393
H -1.5981 -0.6664 4.4986
H -1.5384 -3.6968 4.6114
H -2.6335 -2.5806 5.4400
H -3.0704 -2.4206 1.4801
H -3.4623 -1.0998 2.6031
H 1.1178 -2.1462 -0.9292
H 2.7113 -1.8272 -0.1827
H 0.2871 -0.4640 -2.3160
H 2.5382 1.2551 -3.3620
H 1.7713 -0.1079 -4.1517

Rotational constants (GHz): 0.443, 0.147, 0.139

CP(C)[C@@H]1CCC[C@@H]2SCO[C@@H]2N1, C9H18NOPS

31
C9H18NOPS
C -2.7671 1.7977 0.4087
P -2.7751 -0.0271 0.2384
C -2.5917 -0.4740 2.0105
C -1.0134 -0.2681 -0.3383
C -0.7228 -1.7560 -0.5437
C 0.5289 -2.0545 -1.3636
C 1.8177 -1.3816 -0.8896
C 1.8428 0.1187 -1.1643
S 3.5316 0.7968 -1.1493
C 3.1649 1.8043 0.3384
O 2.0126 1.2668 0.9174
C 1.0921 0.9756 -0.1136
N -0.0376 0.3755 0.5389
H -2.7851 2.2607 -0.5778
H -3.6655 2.1101 0.9403
H -1.8840 2.1310 0.9545
H -1.7664 0.0666 2.4753
H -3.5160 -0.2166 2.5269
H -2.4402 -1.5473 2.1206
H -0.9820 0.2406 -1.3089
H -1.5832 -2.2292 -1.0219
H -0.6272 -2.2169 0.4455
H 0.3515 -1.7595 -2.4026
H 0.6822 -3.1352 -1.3753
H 1.9948 -1.5600 0.1747
H 2.6585 -1.8335 -1.4166
H 1.4187 0.3136 -2.1504
H 3.0057 2.8429 0.0429
H 3.9795 1.7313 1.0516
H 0.7707 1.9070 -0.5993
H 0.3050 -0.2796 1.2305

Rotational constants (GHz): 1.155, 0.375, 0.317